Distorted molecules, calculated positions (Å), relaxed positions (Å), forces (meV/Å, ±9) and work on the way back, half of force times distance (meV). Atoms in the order of the SMILES, hydrogens last

**C=C/C=C(\C(=O)CN)P(C)C**

Positions:
C1 2.790 2.793 -0.087
C2 2.030 1.713 0.123
C3 0.630 1.707 -0.225
C4 -0.179 0.583 -0.025
C5 0.330 -0.718 0.495
O6 0.027 -1.106 1.600
C7 1.158 -1.538 -0.515
N8 1.577 -2.844 0.005
P9 -1.968 0.743 -0.475
C10 -2.669 0.487 1.181
C11 -2.278 -0.892 -1.173
H12 2.348 3.707 -0.541
H13 3.813 2.853 0.192
H14 2.483 0.873 0.615
H15 0.214 2.571 -0.593
H16 0.583 -1.684 -1.427
H17 1.995 -0.965 -0.816
H18 0.747 -3.361 0.231
H19 2.055 -2.732 0.860
H20 -2.314 -0.395 1.676
H21 -3.729 0.410 1.061
H22 -2.445 1.353 1.820
H23 -3.362 -0.963 -1.344
H24 -1.966 -1.696 -0.501
H25 -1.791 -1.032 -2.111

Relaxed positions:
C1 2.787 2.822 -0.069
C2 2.037 1.734 0.143
C3 0.630 1.669 -0.219
C4 -0.174 0.602 -0.054
C5 0.332 -0.703 0.468
O6 0.068 -1.102 1.585
C7 1.145 -1.546 -0.505
N8 1.571 -2.837 -0.017
P9 -1.951 0.765 -0.464
C10 -2.691 0.506 1.198
C11 -2.297 -0.897 -1.176
H12 2.365 3.706 -0.528
H13 3.829 2.852 0.210
H14 2.482 0.867 0.618
H15 0.197 2.577 -0.629
H16 0.546 -1.670 -1.410
H17 2.011 -0.954 -0.812
H18 0.759 -3.392 0.220
H19 2.074 -2.720 0.854
H20 -2.302 -0.387 1.685
H21 -3.771 0.423 1.080
H22 -2.479 1.372 1.823
H23 -3.370 -0.971 -1.351
H24 -2.002 -1.712 -0.512
H25 -1.794 -1.006 -2.136

Forces:
C1 -910 1082 -567
C2 246 687 28
C3 -308 -4426 1384
C4 705 2276 -810
C5 -23 496 -882
O6 223 -424 132
C7 -733 -1194 1294
N8 -450 478 -1513
P9 956 562 278
C10 117 680 322
C11 -799 -596 458
H12 372 -767 327
H13 663 -94 166
H14 -65 -410 66
H15 -952 1861 -896
H16 -267 23 8
H17 978 654 -186
H18 -286 -306 106
H19 614 227 1041
H20 306 -496 160
H21 -794 25 42
H22 -110 -239 -274
H23 313 -130 63
H24 -158 -8 2
H25 358 39 -752

Work:
C1 12
C2 8
C3 88
C4 35
C5 16
O6 3
C7 16
N8 20
P9 16
C10 8
C11 8
H12 6
H13 7
H14 1
H15 30
H16 5
H17 11
H18 2
H19 4
H20 1
H21 17
H22 -1
H23 -1
H24 3
H25 9

Sum of the work: 325 meV. Energy above the relaxed shape: 322 meV

**CP(C)C(=O)Cc1cccs1**

Positions:
C1 1.186 2.591 -1.417
P2 1.172 1.286 -0.236
C3 0.761 -0.108 -1.545
C4 -0.561 1.669 0.360
O5 -1.274 2.592 0.030
C6 -1.214 0.674 1.375
C7 -0.922 -0.811 1.164
C8 0.118 -1.705 1.548
C9 0.067 -2.677 1.043
C10 -0.964 -3.173 0.152
S11 -1.960 -1.657 0.135
H12 2.257 2.651 -2.099
H13 1.365 3.599 -0.805
H14 0.426 2.743 -1.934
H15 0.591 -1.041 -0.972
H16 -0.137 0.148 -2.113
H17 1.625 -0.067 -2.257
H18 -2.079 0.830 1.664
H19 -0.665 0.925 2.237
H20 0.936 -1.249 2.274
H21 0.770 -3.670 1.349
H22 -1.311 -3.933 -0.236

Relaxed positions:
C1 1.246 2.717 -1.389
P2 1.127 1.267 -0.280
C3 0.801 -0.045 -1.533
C4 -0.605 1.600 0.359
O5 -1.222 2.589 0.029
C6 -1.157 0.677 1.443
C7 -0.932 -0.776 1.183
C8 0.097 -1.565 1.619
C9 0.047 -2.885 1.091
C10 -1.023 -3.073 0.264
S11 -1.971 -1.653 0.129
H12 2.151 2.617 -1.987
H13 1.321 3.626 -0.797
H14 0.379 2.797 -2.041
H15 0.662 -1.012 -1.055
H16 -0.062 0.186 -2.155
H17 1.686 -0.100 -2.165
H18 -2.214 0.916 1.564
H19 -0.644 0.950 2.367
H20 0.869 -1.204 2.284
H21 0.763 -3.658 1.321
H22 -1.315 -3.971 -0.253

Forces:
C1 10639 3150 3649
P2 -425 -1641 -748
C3 293 755 1005
C4 -2401 -1309 293
O5 916 499 -346
C6 9612 -2601 -2440
C7 -1017 702 -527
C8 2394 28389 14048
C9 749 -32810 -12610
C10 2596 12243 5095
S11 304 -1584 -576
H12 -3101 -654 1713
H13 -541 -1914 -1092
H14 -6724 959 -4806
H15 502 314 -874
H16 48 29 205
H17 -607 -496 854
H18 -8598 1791 1514
H19 1101 252 1499
H20 -1729 -1299 -1550
H21 -1300 2850 -798
H22 -2712 -7627 -3509

Work:
C1 569
P2 42
C3 36
C4 98
O5 23
C6 187
C7 12
C8 2461
C9 3102
C10 821
S11 -3
H12 271
H13 -18
H14 441
H15 59
H16 -2
H17 29
H18 582
H19 112
H20 21
H21 33
H22 180

Sum of the work: 9055 meV. Energy above the relaxed shape: 7780 meV

**CC(C)[C@@H](C)Cl**

Positions:
C1 1.399 -1.139 -0.769
C2 0.175 -0.640 -0.119
C3 0.315 -0.389 1.276
C4 -0.509 0.596 -0.800
C5 -1.736 1.278 -0.077
Cl6 0.678 1.954 -0.591
H7 1.101 -1.534 -1.989
H8 2.282 -0.459 -0.674
H9 1.653 -2.211 -0.322
H10 -0.643 -1.270 -0.136
H11 1.259 0.422 1.523
H12 -0.293 -0.077 1.984
H13 1.004 -1.093 2.007
H14 -0.686 0.638 -1.707
H15 -1.447 1.602 0.752
H16 -2.214 1.874 -0.703
H17 -2.483 0.432 0.038

Relaxed positions:
C1 1.306 -1.152 -0.821
C2 0.135 -0.584 -0.031
C3 0.517 -0.385 1.431
C4 -0.428 0.673 -0.690
C5 -1.690 1.206 -0.044
Cl6 0.806 1.992 -0.716
H7 1.051 -1.279 -1.873
H8 2.165 -0.486 -0.760
H9 1.599 -2.123 -0.423
H10 -0.689 -1.305 -0.077
H11 1.320 0.345 1.516
H12 -0.322 -0.040 2.033
H13 0.866 -1.326 1.854
H14 -0.609 0.462 -1.742
H15 -1.496 1.549 0.969
H16 -2.088 2.040 -0.616
H17 -2.441 0.416 -0.009

Forces:
C1 462 -4028 -2953
C2 -2104 1912 -1471
C3 9836 450 4078
C4 1986 2234 9711
C5 -890 -8876 -4776
Cl6 861 639 -700
H7 1205 1724 3372
H8 -892 -624 -440
H9 -255 2367 -619
H10 -1415 -2395 -772
H11 -2427 -1212 -1268
H12 -4193 1455 2169
H13 -1882 112 -2401
H14 -1293 -822 -8709
H15 1960 3052 6900
H16 -1526 3256 -2560
H17 566 758 439

Work:
C1 81
C2 31
C3 1310
C4 701
C5 220
Cl6 111
H7 385
H8 80
H9 142
H10 52
H11 -23
H12 141
H13 300
H14 175
H15 620
H16 63
H17 -4

Sum of the work: 4385 meV. Energy above the relaxed shape: 4542 meV